Enthalpies of isomers (computed, gas phase, 298.15 K)

C7H15NO2 (±0.2 kcal/mol)

isomer: relative enthalpy (kcal/mol)
CN(C)C[C@@H](CO)[C@H]1CO1: 0.4
CN(C)C[C@@H](CO)[C@@H]1CO1: 0.0

C16H29NOS (±0.3 kcal/mol)

OCN[C@@H]1CC[C@@H]2CCSCC[C@@H]2[C@@H]2CCCC[C@@H]21: 7.0
OCN[C@@H]1CC[C@@H]2CCSCC[C@H]2[C@H]2CCCC[C@H]21: 1.2
OCN[C@@H]1CC[C@@H]2CCSCC[C@@H]2[C@H]2CCCC[C@H]21: 1.2
OCN[C@@H]1CC[C@@H]2CCSCC[C@H]2[C@H]2CCCC[C@@H]21: 0.0

C4H11NO2S (±0.4 kcal/mol)

CN(C)CS(C)(=O)=O: 22.3
COC(N)(CS)OC: 17.2
CCNCS(C)(=O)=O: 15.5
C[S@@](=O)C[C@@](C)(N)O: 12.0
COC[C@@](N)(O)CS: 11.1
CS(=O)(=O)CCCN: 9.9
C[C@@H](CN)S(C)(=O)=O: 8.8
C[C@@H](N)CS(C)(=O)=O: 7.2
CCNS(=O)(=O)CC: 5.6
CSC[C@@](N)(O)CO: 3.1
CSC(O)(O)CCN: 0.1
CC(C)CS(N)(=O)=O: 0.0

C10H11N2O5P (±0.3 kcal/mol)

CP(C)/C(=N\O)OC(=O)c1ccc(C(=O)O)nc1: 0.8
CP(C)/C(=N/O)OC(=O)c1ccc(C(=O)O)nc1: 0.0

C8H7ClN2O2S (±0.6 kcal/mol)

N#CCNS(=O)(=O)c1cccc(Cl)c1: 45.2
N#Cc1cccc(S(=O)(=O)NCCl)c1: 40.7
CS(=O)(=O)c1nc2ccc(Cl)cc2[nH]1: 30.1
CS(=O)(=O)c1ccc2nc(Cl)[nH]c2c1: 27.3
O=C(O)NC(=S)Nc1ccc(Cl)cc1: 0.0

C6H9NO4 (±0.5 kcal/mol)

CO/C=N/OC(=O)CC(C)=O: 45.0
CCC(=O)O/N=C/CC(=O)O: 21.4
CC(=O)O[C@@H]1CC(=O)N(O)C1: 20.8
CC(=O)OCN(C=O)CC=O: 0.0

C8H16BFN4O3 (±0.3 kcal/mol)

NC(=O)N1[C@@H](N)C[C@@H](F)N[C@H]2CC[C@@]21B(O)O: 4.5
NC(=O)N1[C@@H](N)C[C@@H](F)N[C@@H]2CC[C@@]21B(O)O: 2.6
NC(=O)N1[C@@H](N)C[C@@H](F)N[C@H]2CC[C@]21B(O)O: 2.1
NC(=O)N1[C@@H](N)C[C@@H](F)N[C@@H]2CC[C@]21B(O)O: 0.0

C8H8F2O3S (±0.6 kcal/mol)

COS(=O)(=O)c1cccc(C(F)F)c1: 9.5
O=C(OCc1cccs1)OCC(F)F: 0.0